## Heats of reaction, computed (gas phase, 298.15 K, machine-learned potential, ±3 kJ/mol)

{"reaction": "CN=CCOC(=O)C(N)F + O (water) → NC(F)C(=O)OCC=O + CN (methylamine)", "delta_h_kj_per_mol": 24}